Enthalpies of isomers, calculated (isolated molecules, 298.15 K, ±1.2 kJ/mol)

C5H8FNO

isomer: relative enthalpy (kJ/mol)
N#CC[C@@H](F)CCO: 40
C/C(=C/CF)C(N)=O: 5
C/C(=C/C(N)=O)CF: 0
N#CC[C@@H](O)CCF: 34
NC(=O)[C@@H]1C[C@H]1CF: 27

C4H8ClN

Cl[C@@H]1CCCN1: 0
NCC/C=C\Cl: 67
Cl[C@@H]1CCNC1: 28
NC1(Cl)CCC1: 47
ClN1CCCC1: 118
C=CC[C@@H](N)Cl: 39
CN(C)/C=C/Cl: 101
ClC[C@@H]1CCN1: 99
CC[C@@H]1C[N@@]1Cl: 195
CC(=N)CCCl: 16
C=C[C@@H](N)CCl: 59
CCC(=N)CCl: 27

C10H26N3PSi

CP(C)NN[C@@H]1C[C@@](C)([Si](C)(C)C)CN1: 7
CP(C)NN[C@@H]1C[C@](C)([Si](C)(C)C)CN1: 0